Reaction energies (computed, gas phase, 298.15 K, from a machine-learned potential, ±0.7 kcal/mol):

{"reaction": "CSc1coc(C(C)(C)C)n1 + ClCl (chlorine) ⇌ CSc1coc(C(C)(C)CCl)n1 + Cl (hydrogen chloride)", "type": "chlorination of a saturated carbon", "heat_of_reaction_kcal_per_mol": -27.6}
{"reaction": "COc1nc(C2CC2)co1 + ClCl (chlorine) ⇌ ClCOc1nc(C2CC2)co1 + Cl (hydrogen chloride)", "type": "chlorination of a saturated carbon", "heat_of_reaction_kcal_per_mol": -28.1}